**Geometry of C=C(C)/C(=C/B(O)O)C1CC1, C8H13BO2, computed (gas phase, Å, at the energy minimum)**

Rotational constants (GHz): 1.508, 0.772, 0.575

24
C8H13BO2
C 0.145 -0.381 -0.005
O 2.646 1.531 0.516
H 1.812 1.873 0.186
H 1.404 -1.732 0.922
B 2.560 0.204 0.824
H 4.377 0.233 1.476
H 0.368 1.201 -1.513
C -1.377 -2.098 0.875
C -1.476 -1.581 -1.556
H -1.889 -0.650 -1.944
H -0.682 -1.891 -2.238
C -0.141 0.976 -0.583
C -1.514 1.565 -0.440
H -0.016 3.130 0.042
H -1.911 2.136 -1.265
H -2.256 -2.339 -1.566
C -0.380 2.157 0.341
H -0.343 1.957 1.402
O 3.658 -0.394 1.371
C -0.929 -1.394 -0.170
H -2.237 0.981 0.110
H -0.981 -1.937 1.867
C 1.310 -0.702 0.594
H -2.150 -2.845 0.753